**Electron affinities of radicals, calculated (gas phase, 298.15 K, ±0.02 eV)**

radical,anion,electron affinity (eV)
COC1=C[N]C(S)=N1,COc1c[n-]c(S)n1,2.134
COc1c[nH]c([S])n1,COc1c[nH]c([S-])n1,2.217
C=Cc1coc([S])n1,C=Cc1coc([S-])n1,2.814